Calculated effects of one substituent (gas phase, 298.15 K, ±2 kJ/mol):

Bond dissociation enthalpy:

substituent: molecule; product; bond dissociation enthalpy (kJ/mol)
fluoro: CC(Cl)CF; CC(Cl)[CH]F + [H]; 416
methyl: CCC(C)Cl; C[CH]C(C)Cl + [H]; 409
aminomethyl: CC(Cl)CCN; CC(Cl)[CH]CN + [H]; 413
2-furyl: CC(Cl)Cc1ccco1; CC(Cl)[CH]c1ccco1 + [H]; 358
hydroxy: CC(Cl)CO; CC(Cl)[CH]O + [H]; 396
benzyl: CC(Cl)CCc1ccccc1; CC(Cl)[CH]Cc1ccccc1 + [H]; 413
methylthio: CSCC(C)Cl; CS[CH]C(C)Cl + [H]; 385
methylsulfonyl: CC(Cl)CS(C)(=O)=O; CC(Cl)[CH]S(C)(=O)=O + [H]; 418
fluoromethyl: CC(Cl)CCF; CC(Cl)[CH]CF + [H]; 418
carboxy: CC(Cl)CC(=O)O; CC(Cl)[CH]C(=O)O + [H]; 399
amino: CC(Cl)CN; CC(Cl)[CH]N + [H]; 377
propynyl: CC#CCC(C)Cl; CC#C[CH]C(C)Cl + [H]; 374

Diels-Alder reaction with 1,3-butadiene with C=CC=C:

substituent: molecule; product; reaction enthalpy (kJ/mol)
bromo: C=CC(Br)OC(=O)CC#CC; CC#CCC(=O)OC(Br)C1CC=CCC1; -176
fluoro: C=CC(F)OC(=O)CC#CC; CC#CCC(=O)OC(F)C1CC=CCC1; -177
acetamido: C=CC(NC(C)=O)OC(=O)CC#CC; CC#CCC(=O)OC(NC(C)=O)C1CC=CCC1; -180
formyl: C=CC(C=O)OC(=O)CC#CC; CC#CCC(=O)OC(C=O)C1CC=CCC1; -171
H: C=CCOC(=O)CC#CC; CC#CCC(=O)OCC1CC=CCC1; -174
hydroxymethyl: C=CC(CO)OC(=O)CC#CC; CC#CCC(=O)OC(CO)C1CC=CCC1; -171